Computed bonds broken and formed (gas phase, 298.15 K, bond dissociation enthalpies in kJ/mol, machine-learned potential, ±2 kJ/mol):

CC(=O)NC(C)CO + hydrogen, [H][H] → methane, C + CC(CO)NC=O; broken C-C in CC(=O)NC(C)CO 372.6, H-H in hydrogen, [H][H] 435.4; formed C-H in methane, C 438.0, C-H in CC(CO)NC=O 396.3; ΔH 808.0 - 834.3 = -26.3 kJ/mol

CC(C)(C)CCCCO + chlorine, ClCl → OCCl + CC(C)(C)CCCCl; broken C-C in CC(C)(C)CCCCO 361.1, Cl-Cl in chlorine, ClCl 242.0; formed C-Cl in OCCl 348.1, C-Cl in CC(C)(C)CCCCl 356.5; ΔH 603.1 - 704.6 = -101.5 kJ/mol